**Geometry, computed (isolated molecules, Å, at the energy minimum)**

31
C11H20
C -1.4437 0.1782 0.4511
H 1.4779 -1.3653 -0.7212
H 1.9953 1.1291 -1.8993
H 2.7978 1.9933 -0.5978
C -0.1208 0.1019 -0.3203
H 0.3085 -2.8765 0.7578
H 1.7118 0.2553 1.7158
H -2.3472 -2.1598 -0.5453
C 0.8718 1.2372 -0.0242
C 0.4027 -1.2815 -0.6427
H -0.1993 -3.3247 -0.8606
C -0.2322 -0.4472 -1.7219
C -1.7801 -1.0900 1.2282
H 1.9589 2.0046 1.6850
H -0.0141 2.6167 -1.4414
C 0.2259 2.5795 -0.3777
C -1.7019 -2.3112 0.3249
C 1.2470 1.2090 1.4601
C 2.1716 1.1296 -0.8245
H -1.0726 -1.2128 2.0540
H -2.2579 0.3842 -0.2486
H -1.2254 -0.7211 -2.0528
H -2.7743 -0.9938 1.6675
C -0.2590 -2.5320 -0.1114
H 0.4069 -0.0606 -2.5016
H -1.4217 1.0202 1.1406
H -0.6922 2.7539 0.1817
H 2.7419 0.2391 -0.5643
H -2.0687 -3.2011 0.8370
H 0.3815 1.3476 2.1072
H 0.9115 3.3985 -0.1554

Structure: CC(C)(C)[C@]12CCCC[C@H]1C2

40
C14H25Cl
H 0.3418 -0.9661 3.0024
H -1.2589 -0.3952 1.2590
C 0.6453 -0.3567 2.1483
H 1.6890 -0.6039 1.9431
H 1.2083 1.9463 -0.8032
H 2.1209 0.7708 0.0888
H 2.4197 -2.3228 -1.3583
H -1.7072 1.7145 -2.8563
C -0.8258 1.2192 -2.4464
H -1.9240 1.5942 0.7961
H 0.9651 -3.7134 -0.1867
C -0.2519 -0.6944 0.9555
H -0.9952 -2.4264 -0.0833
C -0.2764 -2.2026 0.7045
H 1.4256 -0.2105 -2.0342
C 0.5157 1.1153 2.4967
H -0.6375 -2.7090 1.6024
H -0.0180 1.9503 -2.4337
H -0.5503 0.4189 -3.1315
C 1.0969 -2.7512 0.3098
H -1.1480 2.7384 -0.3096
C 0.8792 -0.8224 -1.3139
C 0.9415 2.0024 1.3237
H 0.1677 -1.4157 -1.8919
C -1.1547 0.6868 -1.0457
H -2.7414 2.1013 -0.6765
H 1.6942 -2.9453 1.2012
H -0.5312 1.3279 2.7282
H 2.5698 -1.1998 -0.0377
C 0.1249 0.1109 -0.3342
H -3.0780 0.0590 -1.7759
H 1.0940 1.3714 3.3818
H -2.6385 -0.7297 -0.2683
C 1.8426 -1.7750 -0.6131
C 1.1363 1.2332 0.0178
Cl 2.5140 2.8183 1.6970
C -2.2459 -0.3771 -1.2212
H 0.2545 2.8319 1.2071
H -1.8952 -1.2388 -1.7879
C -1.7690 1.8452 -0.2537

Structure: CC(C)(C)[C@]12CCCC[C@H]1CC[C@@H](Cl)C2

40
C14H25Cl
H 0.7787 -2.1330 -2.2339
H 0.3229 1.6004 -2.0726
H -0.9893 2.4662 -1.2551
H 0.8681 -0.3857 -2.2291
H 2.2905 2.2961 0.1521
C -0.0770 2.3571 1.2450
C 1.4532 -1.7846 0.3382
H 0.3577 3.3391 1.0542
H -1.1604 2.4790 1.2851
H 0.2667 2.0300 2.2246
H 1.7122 -2.7426 -0.1200
H -2.3502 1.0442 -0.0785
H 2.2704 0.7575 -0.6947
H -1.6182 0.8904 -2.4001
H 1.2753 0.0315 2.5863
C 1.8763 1.2865 0.1721
C 1.2110 -1.9983 1.8324
C 0.0534 2.1615 -1.1809
H 0.5366 -2.8518 1.9519
Cl -3.6598 -0.1871 -2.3658
C -0.4419 0.0157 0.2582
H 2.2475 0.8012 1.0689
C 0.3456 1.3971 0.1218
H -1.6531 -2.1192 -2.1633
H 0.2829 -1.0508 3.5267
H 0.6538 3.0722 -1.1815
H 2.1432 -2.2628 2.3339
H -1.2032 0.4470 2.2651
C -1.9242 -0.0177 -1.8990
H 2.3069 -1.1320 0.1769
C -1.8536 0.1196 -0.3791
C 0.5636 -0.7896 2.5044
H -2.4537 -0.6964 0.0305
H -1.3725 -1.2061 1.7430
C 0.1940 -1.2636 -0.3558
H -0.5625 -2.0337 -0.1397
H -1.1404 -1.1534 -3.5385
C -0.6844 -0.3550 1.7423
C 0.2755 -1.2317 -1.8770
C -1.1416 -1.1971 -2.4492

Structure: CC(C)(C)[C@]12CCCC[C@@H]1CC[C@@H](Cl)C2

50
C17H32O
C -1.1591 0.4468 -1.0750
C 2.1793 0.4793 0.7859
C 0.6169 0.2152 0.8289
H -0.7253 0.1001 -3.1566
H -1.2517 -1.6473 3.1073
H -0.4069 -3.4092 1.5433
H 2.7890 -1.6258 0.7054
H 1.0679 -1.6320 1.9054
C -1.2142 -2.7244 1.2653
C 2.7697 0.6900 2.1885
H -0.1222 2.1241 -1.8751
C -1.5624 -0.0550 -2.4659
H -1.3132 3.1436 0.6214
C 2.5268 1.7328 -0.0257
H -1.7453 -1.1309 -2.4472
H 0.5478 -0.2973 2.8928
H 0.3346 3.2385 0.0767
H -1.1012 1.1447 1.6880
O -3.9312 0.5237 -2.2094
C 0.1201 -0.2655 -0.5819
C -0.1534 1.4849 1.2676
C 0.3453 -0.8139 1.9536
H 0.8824 0.0625 -1.2965
H 3.6060 1.7735 -0.1802
H 2.0527 1.7442 -1.0072
H 3.8068 1.0144 2.0900
H -1.9878 0.2553 -0.3874
H -1.8243 -0.7223 1.7453
H 2.2400 2.6390 0.5045
C -1.0543 -1.4333 2.0550
H -1.7956 2.4645 -1.4922
H -4.1449 -0.4040 -2.0937
H 0.9239 -2.2603 -0.3045
H 2.6999 -0.8537 -0.8813
C -0.4920 2.5472 0.2209
H 0.1386 -2.0043 -1.8283
H 2.7691 -0.2268 2.7757
H 4.0200 -0.4739 0.2142
C -1.2010 -2.5123 -0.2392
H 2.2409 1.4578 2.7520
H -2.6343 1.6744 -3.2183
H -1.2738 -3.4836 -0.7343
H -3.0106 0.1664 -4.0345
H 0.3745 1.9524 2.1007
C 0.0482 -1.7980 -0.7602
C 2.9522 -0.6933 0.1661
C -0.9065 1.9511 -1.1302
C -2.7939 0.6109 -3.0588
H -2.1489 -3.2127 1.5500
H -2.0986 -1.9574 -0.5207

Structure: CC(C)(C)[C@]12CCCCC[C@H]1[C@H](CCO)CCC2

50
C17H32O
H -1.6104 2.0174 -0.5174
H -2.3097 -1.9113 1.9805
C -2.5523 -0.9553 1.5087
H -4.2341 -1.7892 0.4685
H -0.9341 -0.4680 -0.7585
O -3.7662 -0.0511 -0.4201
C -1.2962 -0.0917 1.3347
H 0.0282 -3.9053 -0.6532
C -0.3601 -0.5281 0.1752
H 0.6920 -0.7648 -2.5608
H 1.5676 3.6969 -1.0111
H -0.1634 -0.9806 2.9403
H 1.1970 0.9886 3.4797
C 0.0983 -2.8471 -0.9146
H -0.7304 3.5158 -0.7025
H 2.4126 1.2093 1.3411
H 2.3879 -1.0797 -2.8023
H -0.6980 -2.4825 1.0221
H 2.2231 -2.9957 -1.1806
H -0.7577 2.7224 0.8608
C 0.4226 1.7059 -2.1836
H -1.6616 0.9071 1.1185
C 1.7157 2.8114 -0.3915
H 1.9407 -0.4257 1.6830
H 2.5721 -0.9375 -0.1974
C 1.9801 -0.2937 -0.8519
C 0.5726 1.8193 -0.6582
C -0.7070 2.5428 -0.2089
C 0.8881 0.4040 0.0147
H 0.1704 2.6896 -2.5820
C 0.6263 0.9796 2.5489
H -0.3844 1.0279 -2.4635
H 1.7297 3.1376 0.6481
H -3.2139 -0.4321 2.2037
H 2.6964 2.4032 -0.6323
C 1.3575 -2.6174 -1.7328
C 1.5827 -1.1495 -2.0672
C 1.5433 0.5557 1.4097
C -3.3270 -1.2353 0.2336
H -2.9922 0.4105 -0.7477
C 0.0313 -2.0139 0.3642
H 1.2978 -3.1969 -2.6566
C -0.5409 0.0078 2.6569
H 2.6765 0.4774 -1.1812
H 1.3353 1.3779 -2.6761
H 0.9842 -2.0938 0.8918
H 0.2555 1.9953 2.4057
H -1.2317 0.3172 3.4446
H -0.7777 -2.6227 -1.5320
H -2.7366 -1.8515 -0.4511

Structure: CC(C)(C)[C@]12CCCCC[C@H]1[C@@H](CCO)CCC2

50
C16H30N2O2
C -1.4382 -1.1345 -2.3361
H -0.1080 2.2712 -1.4513
O -0.3409 1.5054 2.9232
H -3.7425 -0.6463 -1.2221
C 1.1587 0.9315 -2.5465
H 1.3814 1.7222 1.7899
C 0.4770 1.3738 -1.2543
H -0.7069 -0.8959 -3.0994
C -1.7185 0.0189 -1.3653
C -0.7144 0.6523 1.8407
H 1.2449 1.1041 4.1696
H 0.0134 -1.5152 3.2087
H 2.3719 -1.0530 0.1615
C -1.9348 -0.1215 2.3465
H 1.4545 -2.5179 -0.0107
H -2.7165 -1.3837 -0.0132
H 3.0967 0.8168 2.8300
C 0.5640 -0.1381 1.6063
N 1.6645 0.8373 1.3904
H -3.1460 0.9642 -2.6698
H -0.2778 0.3667 4.6718
H 3.0254 0.2946 -1.7062
C 1.8148 -1.4652 -1.8318
C 0.7165 -0.7107 3.0065
H -1.8409 -0.3465 3.4046
H -1.5088 1.5475 -2.9307
H -0.5218 -1.5532 0.3952
C -0.4641 0.4233 -0.4899
H 1.2548 1.6606 -0.5560
C 0.3559 0.5854 3.8132
H -2.7994 0.5254 2.2213
C 1.5007 -1.4756 -0.3366
N 2.9258 0.4179 1.9122
H -2.1074 -1.0491 1.8146
H 3.6350 0.7831 1.2913
C -2.2151 1.2294 -2.1670
H 2.6437 -2.1642 -1.9689
H -2.3705 -1.3829 -2.8459
C -2.9165 -0.4508 -0.5373
H -2.4161 2.0729 -1.5063
C 2.2583 -0.1103 -2.3745
H 1.6162 1.8290 -2.9714
H -1.1077 -2.0296 -1.8084
H 0.9933 -1.8612 -2.4249
O -0.9682 1.2852 0.6182
H 2.7407 -0.2622 -3.3432
C 0.2473 -0.7909 0.2504
H 0.4430 0.5924 -3.2942
H -3.2389 0.3035 0.1718
H 1.7215 -1.0559 3.2239

Structure: CC(C)(C)[C@]12CCCCC[C@H]1[C@]1(NN)CCO[C@@]1(C)O2